# Proton affinities of CC(C)(C)CC(O)S(C)(=O)=O, computed (gas phase, 298.15 K, ±2 kJ/mol)

| ion formed | atom | proton affinity (kJ/mol) |
| --- | --- | --- |
| CC(C)(C)CC(O)S(C)(=O)=[OH+] | O | 820 |